Conformers, computed (isolated molecules, atoms numbered as in the SMILES, hydrogens last, from a machine-learned potential, ±0.4 kJ/mol):

CC(C)c1cc(N(C)C)n[nH]1

conformer,shape,ΔE (kJ/mol)
1,C1-C2-C4-C5 62°; C5-C6-N7-C8 29°,0.00
2,C1-C2-C4-C5 118°; C5-C6-N7-C8 -30°,0.90

COC(=O)N[C@@]1(CN)CC[C@@H](N(C)C)[C@@H](NC#N)O1

conformer,shape,ΔE (kJ/mol)
1,C1-O2-C3-O4 6°; O2-C3-N5-C6 155°; C3-N5-C6-C7 51°; N5-C6-C7-N8 54°; C6-C7-N8-H26 -79°; N5 on C6 axial; C7 on C6 equatorial; N12 on C11 equatorial; N16 on C15 axial; hydrogen bond N16-H···N12 2.17 Å,0.00
2,C1-O2-C3-O4 0°; O2-C3-N5-C6 162°; C3-N5-C6-C7 -55°; N5-C6-C7-N8 -54°; C6-C7-N8-H26 -72°; hydrogen bond N16-H···N12 2.13 Å,6.44
3,C1-O2-C3-O4 0°; O2-C3-N5-C6 174°; C3-N5-C6-C7 -65°; N5-C6-C7-N8 -62°; C6-C7-N8-H26 -50°; N5 on C6 equatorial; C7 on C6 axial; N12 on C11 axial; N16 on C15 equatorial,6.72
4,C1-O2-C3-O4 0°; O2-C3-N5-C6 14°; C3-N5-C6-C7 -69°; N5-C6-C7-N8 -55°; C6-C7-N8-H26 62°; N5 on C6 axial; C7 on C6 equatorial; N12 on C11 equatorial; N16 on C15 axial; hydrogen bond N5-H···N16 2.17 Å; hydrogen bond N16-H···N12 2.12 Å,8.59
5,C1-O2-C3-O4 0°; O2-C3-N5-C6 176°; C3-N5-C6-C7 -58°; N5-C6-C7-N8 92°; C6-C7-N8-H26 -66°; hydrogen bond N8-H···O4 2.10 Å; hydrogen bond N16-H···N12 2.12 Å,17.84

COC(=O)N[C@@]1(CN)CC[C@@H](N(C)C)[C@H](NC#N)O1

conformer,shape,ΔE (kJ/mol)
1,C1-O2-C3-O4 0°; O2-C3-N5-C6 180°; C3-N5-C6-C7 66°; N5-C6-C7-N8 -179°; C6-C7-N8-H26 -177°; N5 on C6 axial; C7 on C6 equatorial; N12 on C11 equatorial; N16 on C15 equatorial,0.00
2,C1-O2-C3-O4 0°; O2-C3-N5-C6 -164°; C3-N5-C6-C7 57°; N5-C6-C7-N8 61°; C6-C7-N8-H26 91°; N5 on C6 axial; C7 on C6 equatorial; N12 on C11 equatorial; N16 on C15 equatorial,3.70
3,C1-O2-C3-O4 0°; O2-C3-N5-C6 -167°; C3-N5-C6-C7 -70°; N5-C6-C7-N8 -76°; C6-C7-N8-H26 48°; N5 on C6 equatorial; C7 on C6 axial; N12 on C11 axial; N16 on C15 axial; hydrogen bond N16-H···N8 2.00 Å,7.56
4,C1-O2-C3-O4 -2°; O2-C3-N5-C6 163°; C3-N5-C6-C7 -65°; N5-C6-C7-N8 -56°; C6-C7-N8-H26 -55°; N5 on C6 axial; C7 on C6 equatorial; N12 on C11 equatorial; N16 on C15 equatorial,7.97
5,C1-O2-C3-O4 0°; O2-C3-N5-C6 -20°; C3-N5-C6-C7 -63°; N5-C6-C7-N8 -173°; C6-C7-N8-H26 50°; N5 on C6 axial; C7 on C6 equatorial; N12 on C11 equatorial; N16 on C15 equatorial,12.50